## Enthalpies of isomers of C4H8O4 (computed, gas phase, 298.15 K, ±0.016 eV)

| isomer | relative enthalpy (eV) |
| --- | --- |
| O=C(O)CCC(O)O | 0.000 |
| CC(=O)OCC(O)O | 0.400 |
| CO[C@](C)(O)C(=O)O | 0.526 |
| CC(=O)OCOCO | 0.752 |
| COC(=O)OCCO | 0.793 |
| COC(O)(O)CC=O | 1.029 |
| COC(=O)[C@H](O)OC | 1.153 |
| COCC(=O)C(O)O | 1.621 |
| CC(=O)OCCOO | 3.107 |
| COC(=O)CCOO | 3.355 |
| COOC(=O)CCO | 3.417 |
| COCC(=O)OOC | 4.074 |